Conformers, calculated (isolated molecules, atoms numbered as in the SMILES, hydrogens last, machine-learned potential, ±0.004 eV):

C=C[C@H](COC)O/C=C\CN

conformer	shape	ΔE (eV)
1	C1-C2-C3-C4 121°; C2-C3-C4-O5 169°; C3-C4-O5-C6 175°; C2-C3-O7-C8 -154°; C3-O7-C8-C9 -173°	0.000
2	C1-C2-C3-C4 -113°; C2-C3-C4-O5 -55°; C3-C4-O5-C6 -173°; C2-C3-O7-C8 -167°; C3-O7-C8-C9 -144°; hydrogen bond N11-H···O5 2.25 Å	0.007
3	C1-C2-C3-C4 -109°; C2-C3-C4-O5 174°; C3-C4-O5-C6 176°; C2-C3-O7-C8 -155°; C3-O7-C8-C9 180°	0.024
4	C1-C2-C3-C4 -117°; C2-C3-C4-O5 169°; C3-C4-O5-C6 83°; C2-C3-O7-C8 -73°; C3-O7-C8-C9 -171°	0.025
5	C1-C2-C3-C4 -108°; C2-C3-C4-O5 70°; C3-C4-O5-C6 -178°; C2-C3-O7-C8 -161°; C3-O7-C8-C9 -160°	0.049

C=C[C@H](COC)O/C=C/Cl

conformer	shape	ΔE (eV)
1	C1-C2-C3-C4 -104°; C2-C3-C4-O5 67°; C3-C4-O5-C6 -178°; C2-C3-O7-C8 -75°; C3-O7-C8-C9 2°	0.000
2	C1-C2-C3-C4 -108°; C2-C3-C4-O5 170°; C3-C4-O5-C6 175°; C2-C3-O7-C8 -78°; C3-O7-C8-C9 4°	0.001
3	C1-C2-C3-C4 108°; C2-C3-C4-O5 160°; C3-C4-O5-C6 76°; C2-C3-O7-C8 -80°; C3-O7-C8-C9 6°	0.016
4	C1-C2-C3-C4 -109°; C2-C3-C4-O5 174°; C3-C4-O5-C6 175°; C2-C3-O7-C8 -158°; C3-O7-C8-C9 -171°	0.028
5	C1-C2-C3-C4 -107°; C2-C3-C4-O5 80°; C3-C4-O5-C6 -177°; C2-C3-O7-C8 -158°; C3-O7-C8-C9 -1°	0.032